Bond dissociation enthalpy by substituent, computed (isolated molecules, 298.15 K, machine-learned potential, ±0.5 kcal/mol)

{"substituent": "methyl", "molecule": "CC(=O)c1cc2cccc(C)c2[nH]1", "product": "CC(=O)c1cc2cc[c]c(C)c2[nH]1 + [H]", "bond_dissociation_enthalpy_kcal_per_mol": 113.0}
{"substituent": "tert-butyl", "molecule": "CC(=O)c1cc2cccc(C(C)(C)C)c2[nH]1", "product": "CC(=O)c1cc2cc[c]c(C(C)(C)C)c2[nH]1 + [H]", "bond_dissociation_enthalpy_kcal_per_mol": 111.2}
{"substituent": "acetyl", "molecule": "CC(=O)c1cc2cccc(C(C)=O)c2[nH]1", "product": "CC(=O)c1cc2cc[c]c(C(C)=O)c2[nH]1 + [H]", "bond_dissociation_enthalpy_kcal_per_mol": 112.3}
{"substituent": "hydroxy", "molecule": "CC(=O)c1cc2cccc(O)c2[nH]1", "product": "CC(=O)c1cc2cc[c]c(O)c2[nH]1 + [H]", "bond_dissociation_enthalpy_kcal_per_mol": 113.8}
{"substituent": "isopropyl", "molecule": "CC(=O)c1cc2cccc(C(C)C)c2[nH]1", "product": "CC(=O)c1cc2cc[c]c(C(C)C)c2[nH]1 + [H]", "bond_dissociation_enthalpy_kcal_per_mol": 112.1}
{"substituent": "mercapto", "molecule": "CC(=O)c1cc2cccc(S)c2[nH]1", "product": "CC(=O)c1cc2cc[c]c(S)c2[nH]1 + [H]", "bond_dissociation_enthalpy_kcal_per_mol": 113.9}
{"substituent": "methylthio", "molecule": "CSc1cccc2cc(C(C)=O)[nH]c12", "product": "CSc1[c]ccc2cc(C(C)=O)[nH]c12 + [H]", "bond_dissociation_enthalpy_kcal_per_mol": 113.7}
{"substituent": "cyano", "molecule": "CC(=O)c1cc2cccc(C#N)c2[nH]1", "product": "CC(=O)c1cc2cc[c]c(C#N)c2[nH]1 + [H]", "bond_dissociation_enthalpy_kcal_per_mol": 114.8}

{"substituent": "fluoro", "molecule": "fluorocyclohexane, FC1CCCCC1", "product": "FC1[CH]CCCC1 + [H]", "bond_dissociation_enthalpy_kcal_per_mol": 100.2}
{"substituent": "benzyl", "molecule": "benzylcyclohexane, c1ccc(CC2CCCCC2)cc1", "product": "[CH]1CCCCC1Cc1ccccc1 + [H]", "bond_dissociation_enthalpy_kcal_per_mol": 99.3}
{"substituent": "nitro", "molecule": "nitrocyclohexane, O=[N+]([O-])C1CCCCC1", "product": "O=[N+]([O-])C1[CH]CCCC1 + [H]", "bond_dissociation_enthalpy_kcal_per_mol": 99.7}
{"substituent": "phenyl", "molecule": "phenylcyclohexane, c1ccc(C2CCCCC2)cc1", "product": "[CH]1CCCCC1c1ccccc1 + [H]", "bond_dissociation_enthalpy_kcal_per_mol": 98.9}
{"substituent": "mercapto", "molecule": "mercaptocyclohexane, SC1CCCCC1", "product": "SC1[CH]CCCC1 + [H]", "bond_dissociation_enthalpy_kcal_per_mol": 98.8}
{"substituent": "amino", "molecule": "aminocyclohexane, NC1CCCCC1", "product": "NC1[CH]CCCC1 + [H]", "bond_dissociation_enthalpy_kcal_per_mol": 99.8}
{"substituent": "tert-butyl", "molecule": "tert-butylcyclohexane, CC(C)(C)C1CCCCC1", "product": "CC(C)(C)C1[CH]CCCC1 + [H]", "bond_dissociation_enthalpy_kcal_per_mol": 98.3}
{"substituent": "methoxycarbonyl", "molecule": "methoxycarbonylcyclohexane, COC(=O)C1CCCCC1", "product": "COC(=O)C1[CH]CCCC1 + [H]", "bond_dissociation_enthalpy_kcal_per_mol": 99.7}

{"substituent": "bromo", "molecule": "COc1cccnc1Br", "product": "COc1[c]ccnc1Br + [H]", "bond_dissociation_enthalpy_kcal_per_mol": 112.3}
{"substituent": "chloro", "molecule": "COc1cccnc1Cl", "product": "COc1[c]ccnc1Cl + [H]", "bond_dissociation_enthalpy_kcal_per_mol": 112.5}
{"substituent": "propargyl", "molecule": "C#CCc1ncccc1OC", "product": "C#CCc1ncc[c]c1OC + [H]", "bond_dissociation_enthalpy_kcal_per_mol": 112.2}
{"substituent": "amino", "molecule": "COc1cccnc1N", "product": "COc1[c]ccnc1N + [H]", "bond_dissociation_enthalpy_kcal_per_mol": 112.4}
{"substituent": "benzyl", "molecule": "COc1cccnc1Cc1ccccc1", "product": "COc1[c]ccnc1Cc1ccccc1 + [H]", "bond_dissociation_enthalpy_kcal_per_mol": 111.9}
{"substituent": "isopropyl", "molecule": "COc1cccnc1C(C)C", "product": "COc1[c]ccnc1C(C)C + [H]", "bond_dissociation_enthalpy_kcal_per_mol": 111.7}
{"substituent": "H", "molecule": "3-methoxypyridine, COc1cccnc1", "product": "COc1[c]ccnc1 + [H]", "bond_dissociation_enthalpy_kcal_per_mol": 112.0}
{"substituent": "methoxy", "molecule": "COc1cccnc1OC", "product": "COc1[c]ccnc1OC + [H]", "bond_dissociation_enthalpy_kcal_per_mol": 112.6}